**Geometry (computed, gas phase, Å, at the energy minimum)**

30
C12H14ClNO2
C -0.539 0.635 2.081
C 1.311 0.813 0.549
H -1.396 0.059 -0.991
C 1.431 2.168 0.834
C 0.429 -0.345 -2.752
H -1.949 -1.496 0.852
C 0.551 2.728 1.743
Cl 0.407 -2.429 2.273
H 0.243 -3.349 -1.732
H -2.330 -1.315 -1.562
O -0.130 4.634 2.846
N 0.666 4.160 2.050
H 0.286 0.690 -2.471
C -0.435 1.985 2.378
O 1.550 4.789 1.487
C 0.191 -1.412 0.802
H -1.067 -3.197 -2.887
C -0.117 -2.758 -2.577
H 2.185 2.783 0.370
H -1.288 0.035 2.579
H -1.092 2.465 3.086
C 0.328 0.041 1.163
H 1.173 -0.560 -3.508
H 1.982 0.354 -0.163
H 1.007 -1.693 0.139
C -1.355 -1.017 -1.167
H -1.190 -2.832 0.010
C -0.299 -1.317 -2.198
H 0.596 -2.864 -3.391
C -1.147 -1.753 0.160

Structure: C=C(C)CC[C@H](Cl)c1ccc([N+](=O)[O-])cc1